Conformers (computed, isolated molecules, atoms numbered as in the SMILES, hydrogens last, ±0.4 kJ/mol)

**ClC[N@@]1C[C@H]1c1ccco1**

conformer: shape | relative energy (kJ/mol)
- 1: Cl1-C2-N3-C4 -156°; C4-C5-C6-C7 -176° | 0.00
- 2: Cl1-C2-N3-C4 86°; C4-C5-C6-C7 -24° | 0.75
- 3: Cl1-C2-N3-C4 87°; C4-C5-C6-C7 -178° | 0.87
- 4: Cl1-C2-N3-C4 -154°; C4-C5-C6-C7 -9° | 1.01

**C(=N/[C@@H](Cc1ccccn1)n1cnnn1)/c1ccccc1**

- 1: C1-N2-C3-C4 103°; N2-C3-C4-C5 -73°; C3-C4-C5-C6 112°; N2-C3-N11-C12 -31°; N2-C1-C16-C17 51° | 0.00
- 2: C1-N2-C3-C4 105°; N2-C3-C4-C5 -72°; C3-C4-C5-C6 110°; N2-C3-N11-C12 -40°; N2-C1-C16-C17 52° | 0.09
- 3: C1-N2-C3-C4 118°; N2-C3-C4-C5 -68°; C3-C4-C5-C6 87°; N2-C3-N11-C12 -32°; N2-C1-C16-C17 142° | 4.84
- 4: C1-N2-C3-C4 -170°; N2-C3-C4-C5 -180°; C3-C4-C5-C6 -118°; N2-C3-N11-C12 126°; N2-C1-C16-C17 110° | 7.17
- 5: C1-N2-C3-C4 105°; N2-C3-C4-C5 -74°; C3-C4-C5-C6 111°; N2-C3-N11-C12 96°; N2-C1-C16-C17 57° | 8.35

**C=C[C@@]1(CC(=O)C2CCCCCC2)Cc2nc(CO)nnc21**

- 1: C1-C2-C3-C4 -104°; C2-C3-C4-C5 62°; C3-C4-C5-O6 71°; C4-C5-C7-C8 -75°; N16-C17-C18-O19 179°; hydrogen bond O19-H···N20 2.01 Å | 0.00
- 2: C1-C2-C3-C4 -102°; C2-C3-C4-C5 69°; C3-C4-C5-O6 22°; C4-C5-C7-C8 -144°; N16-C17-C18-O19 -180°; hydrogen bond O19-H···N20 2.01 Å | 0.28
- 3: C1-C2-C3-C4 114°; C2-C3-C4-C5 -172°; C3-C4-C5-O6 -22°; C4-C5-C7-C8 -168°; N16-C17-C18-O19 180°; hydrogen bond O19-H···N20 2.01 Å | 1.35
- 4: C1-C2-C3-C4 114°; C2-C3-C4-C5 -171°; C3-C4-C5-O6 -30°; C4-C5-C7-C8 -170°; N16-C17-C18-O19 25°; hydrogen bond O19-H···N16 2.13 Å | 6.33
- 5: C1-C2-C3-C4 109°; C2-C3-C4-C5 62°; C3-C4-C5-O6 17°; C4-C5-C7-C8 -152°; N16-C17-C18-O19 -1°; hydrogen bond O19-H···N16 2.02 Å | 8.68

**C#C[C@@H]1CC[C@H](C(=O)Cc2cc(O)c(F)nn2)CC[C@@]1(F)C(N)=O**

- 1: C5-C6-C7-O8 -100°; C6-C7-C9-C10 158°; C7-C9-C10-C11 65°; C11-C12-O13-H35 -179°; C19-C20-C22-N23 -112° | 0.00
- 2: C5-C6-C7-O8 -99°; C6-C7-C9-C10 -150°; C7-C9-C10-C11 -63°; C11-C12-O13-H35 180°; C19-C20-C22-N23 -124° | 2.50
- 3: C5-C6-C7-O8 -12°; C6-C7-C9-C10 -166°; C7-C9-C10-C11 -63°; C11-C12-O13-H35 179°; C19-C20-C22-N23 -114° | 4.13
- 4: C5-C6-C7-O8 88°; C6-C7-C9-C10 73°; C7-C9-C10-C11 80°; C11-C12-O13-H35 -180°; C19-C20-C22-N23 -113° | 4.34
- 5: C5-C6-C7-O8 -26°; C6-C7-C9-C10 -85°; C7-C9-C10-C11 -76°; C11-C12-O13-H35 180°; C19-C20-C22-N23 -119° | 6.52

**C#C[C@@H]1CC[C@H](C(=O)Cc2cc(O)c(F)nn2)CC[C@]1(F)C(N)=O**

- 1: C5-C6-C7-O8 -99°; C6-C7-C9-C10 85°; C7-C9-C10-C11 78°; C11-C12-O13-H35 -180°; C19-C20-C22-N23 120° | 0.00
- 2: C5-C6-C7-O8 113°; C6-C7-C9-C10 -124°; C7-C9-C10-C11 -72°; C11-C12-O13-H35 180°; C19-C20-C22-N23 120° | 2.80
- 3: C5-C6-C7-O8 -13°; C6-C7-C9-C10 124°; C7-C9-C10-C11 68°; C11-C12-O13-H35 -180°; C19-C20-C22-N23 119° | 3.85
- 4: C5-C6-C7-O8 116°; C6-C7-C9-C10 106°; C7-C9-C10-C11 60°; C11-C12-O13-H35 -180°; C19-C20-C22-N23 120° | 6.13

**NC(=O)[C@@](N)(O)CB(O)O**

- 1: H11-N1-C2-O3 -1°; N1-C2-C4-N5 126°; C2-C4-N5-H13 161°; C2-C4-O6-H15 -45°; C2-C4-C7-B8 63°; hydrogen bond O9-H···N5 1.93 Å | 0.00
- 2: H11-N1-C2-O3 -177°; N1-C2-C4-N5 -147°; C2-C4-N5-H13 -26°; C2-C4-O6-H15 -93°; C2-C4-C7-B8 -69°; hydrogen bond N5-H···O3 2.17 Å; hydrogen bond O10-H···O6 1.96 Å | 12.90
- 3: H11-N1-C2-O3 7°; N1-C2-C4-N5 -94°; C2-C4-N5-H13 -75°; C2-C4-O6-H15 -159°; C2-C4-C7-B8 52°; hydrogen bond N5-H···O10 2.14 Å | 17.69
- 4: H11-N1-C2-O3 180°; N1-C2-C4-N5 -131°; C2-C4-N5-H13 -34°; C2-C4-O6-H15 -94°; C2-C4-C7-B8 56° | 23.93
- 5: H11-N1-C2-O3 -178°; N1-C2-C4-N5 -120°; C2-C4-N5-H13 47°; C2-C4-O6-H15 -145°; C2-C4-C7-B8 -177°; hydrogen bond O9-H···O6 2.29 Å | 26.86